Effects of one substituent, computed (isolated molecules, 298.15 K, ±2 kJ/mol):

Bond dissociation enthalpy:

substituent	molecule	product	bond dissociation enthalpy (kJ/mol)
dimethylamino	C=CC(OC(=O)CN(C)C)Oc1ccccc1	C=C[C](OC(=O)CN(C)C)Oc1ccccc1 + [H]	363
tert-butyl	C=CC(OC(=O)CC(C)(C)C)Oc1ccccc1	C=C[C](OC(=O)CC(C)(C)C)Oc1ccccc1 + [H]	364
H	C=CC(OC(C)=O)Oc1ccccc1	C=C[C](OC(C)=O)Oc1ccccc1 + [H]	365
nitro	C=CC(OC(=O)C[N+](=O)[O-])Oc1ccccc1	C=C[C](OC(=O)C[N+](=O)[O-])Oc1ccccc1 + [H]	367
aminomethyl	C=CC(OC(=O)CCN)Oc1ccccc1	C=C[C](OC(=O)CCN)Oc1ccccc1 + [H]	368

Condensation of the acid with methylamine with CN:

substituent	molecule	product	reaction enthalpy (kJ/mol)
isopropenyl	C=C(C)NC(C(=O)O)C(C)(C)C	C=C(C)NC(C(=O)NC)C(C)(C)C + O	-36
2-oxopropyl	CC(=O)CNC(C(=O)O)C(C)(C)C	CNC(=O)C(NCC(C)=O)C(C)(C)C + O	-35
H	CC(C)(C)C(N)C(=O)O	CNC(=O)C(N)C(C)(C)C + O	-33
dimethylamino	CN(C)NC(C(=O)O)C(C)(C)C	CNC(=O)C(NN(C)C)C(C)(C)C + O	-31
2-hydroxyethyl	CC(C)(C)C(NCCO)C(=O)O	CNC(=O)C(NCCO)C(C)(C)C + O	-25

Deprotonation enthalpy:

substituent	molecule	product	deprotonation enthalpy (kJ/mol)
chloromethyl	OC(O)(CCl)Cc1ccc(F)cc1	[O-]C(O)(CCl)Cc1ccc(F)cc1	1452
dihydroxyboryl	OB(O)C(O)(O)Cc1ccc(F)cc1	[O-]C(O)(Cc1ccc(F)cc1)B(O)O	1454
propargyl	C#CCC(O)(O)Cc1ccc(F)cc1	C#CCC([O-])(O)Cc1ccc(F)cc1	1469
propynyl	CC#CC(O)(O)Cc1ccc(F)cc1	CC#CC([O-])(O)Cc1ccc(F)cc1	1474
H	OC(O)Cc1ccc(F)cc1	[O-]C(O)Cc1ccc(F)cc1	1492